**Calculated bond dissociation enthalpies (isolated molecules, 298.15 K, ±0.02 eV)**

N#CCCC1CC1

bond  radicals formed                      bond dissociation enthalpy (eV)
C-C   [C]#N + [CH2]CC1CC1                  5.273
C-H   N#CCCC1[CH]C1 + [H] (hydrogen atom)  4.725
C-H   N#CCC[C]1CC1 + [H] (hydrogen atom)   4.625
C-C   [CH2]CC#N + [CH]1CC1                 4.344
C-H   N#CC[CH]C1CC1 + [H] (hydrogen atom)  4.267
C-H   N#C[CH]CC1CC1 + [H] (hydrogen atom)  4.044
C-C   [CH2]C#N + [CH2]C1CC1                3.511

CCN1CCC(SC)CC1=O

bond  radicals formed                               bond dissociation enthalpy (eV)
C-H   [CH2]CN1CCC(SC)CC1=O + [H] (hydrogen atom)    4.430
C-H   CCN1C[CH]C(SC)CC1=O + [H] (hydrogen atom)     4.321
C-H   C[CH]N1CCC(SC)CC1=O + [H] (hydrogen atom)     4.088
C-H   CCN1CCC(SC)[CH]C1=O + [H] (hydrogen atom)     4.072
C-H   [CH2]SC1CCN(CC)C(=O)C1 + [H] (hydrogen atom)  4.058
C-N   [CH2]C (ethyl radical) + CSC1CC[N]C(=O)C1     4.038
C-H   CCN1CC[C](SC)CC1=O + [H] (hydrogen atom)      3.995
C-H   CCN1[CH]CC(SC)CC1=O + [H] (hydrogen atom)     3.921
C-C   [CH3] (methyl radical) + [CH2]N1CCC(SC)CC1=O  3.616
C-S   CCN1CCC([S])CC1=O + [CH3] (methyl radical)    3.219
C-S   CCN1CC[CH]CC1=O + C[S]                        3.131

CC(=O)OC(NC(=O)c1ccccc1)C(=O)O

bond  radicals formed                                           bond dissociation enthalpy (eV)
C-H   CC(=O)OC(NC(=O)c1c[c]ccc1)C(=O)O + [H] (hydrogen atom)    4.906
C-H   CC(=O)OC(NC(=O)c1cc[c]cc1)C(=O)O + [H] (hydrogen atom)    4.898
C-H   CC(=O)OC(NC(=O)c1[c]cccc1)C(=O)O + [H] (hydrogen atom)    4.825
O-H   CC(=O)OC(NC(=O)c1ccccc1)C([O])=O + [H] (hydrogen atom)    4.821
C-O   CC(=O)OC([C]=O)NC(=O)c1ccccc1 + [OH] (hydroxyl radical)   4.804
N-H   CC(=O)OC([N]C(=O)c1ccccc1)C(=O)O + [H] (hydrogen atom)    4.746
C-C   CC(=O)OC(N[C]=O)C(=O)O + [c]1ccccc1 (phenyl radical)      4.492
C-O   C[C]=O (acetyl radical) + [O]C(NC(=O)c1ccccc1)C(=O)O      4.427
C-H   [CH2]C(=O)OC(NC(=O)c1ccccc1)C(=O)O + [H] (hydrogen atom)  4.352
C-N   CC(=O)OC([NH])C(=O)O + O=[C]c1ccccc1                      4.289
C-C   [CH3] (methyl radical) + O=[C]OC(NC(=O)c1ccccc1)C(=O)O    4.252
C-H   CC(=O)O[C](NC(=O)c1ccccc1)C(=O)O + [H] (hydrogen atom)    4.015
C-N   CC(=O)O[CH]C(=O)O + [NH]C(=O)c1ccccc1                     3.926
C-C   CC(=O)O[CH]NC(=O)c1ccccc1 + O=[C]O                        3.790
C-O   CC([O])=O + O=C(O)[CH]NC(=O)c1ccccc1                      3.165

C=CC1NCCC1O

bond  radicals formed                          bond dissociation enthalpy (eV)
C-H   [CH]=CC1NCCC1O + [H] (hydrogen atom)     4.818
C-H   C=[C]C1NCCC1O + [H] (hydrogen atom)      4.671
O-H   C=CC1NCCC1[O] + [H] (hydrogen atom)      4.551
C-H   C=CC1NC[CH]C1O + [H] (hydrogen atom)     4.266
C-O   C=CC1[CH]CCN1 + [OH] (hydroxyl radical)  4.099
C-H   C=CC1NCC[C]1O + [H] (hydrogen atom)      4.098
N-H   C=CC1[N]CCC1O + [H] (hydrogen atom)      4.029
C-C   [CH]=C (vinyl radical) + OC1[CH]NCC1     3.973
C-H   C=CC1N[CH]CC1O + [H] (hydrogen atom)     3.946
C-H   C=C[C]1NCCC1O + [H] (hydrogen atom)      3.289